**Isomers (computed, isolated molecules, 298.15 K)**

**C7H13NO (±0.19 kcal/mol)**

isomer: relative enthalpy (kcal/mol)
COC/N=C\C1CCC1: 2.7
COC/N=C/C1CCC1: 0.0

**C8H15F4N3O4S2 (±0.3 kcal/mol)**

C[C@H]1O[C@](C(F)(F)F)(S(N)(=O)=O)S[C@H](CCO)[C@@]1(F)NN: 0.2
C[C@H]1O[C@](C(F)(F)F)(S(N)(=O)=O)S[C@@H](CCO)[C@]1(F)NN: 0.0

**C3H6ClNO (±0.16 kcal/mol)**

OC[C@H]1N[C@H]1Cl: 2.0
OC[C@H]1N[C@@H]1Cl: 0.0

**C9H10N2O (±0.5 kcal/mol)**

C#CNc1cccnc1CCO: 50.6
C=C[C@H](OC=N)c1ccncc1: 30.8
N#CCNc1cccc(CO)c1: 18.1
C=Cc1ccncc1NC(C)=O: 8.3
C=Cc1ncccc1NC(C)=O: 5.6
NC(=O)c1cc(C2CC2)ccn1: 3.5
N#CC[C@](N)(O)c1ccccc1: 1.8
Nc1ccc2c(CO)c[nH]c2c1: 0.0

**C15H26N4OS2 (±0.3 kcal/mol)**

CC(C)(C)[C@H]1C[C@@H]2C[C@H](COc3nn[nH]n3)SCCC[C@@H]2S1: 2.5
CC(C)(C)[C@H]1C[C@H]2C[C@H](COc3nn[nH]n3)SCCC[C@H]2S1: 2.5
CC(C)(C)[C@H]1C[C@H]2C[C@@H](COc3nn[nH]n3)SCCC[C@@H]2S1: 2.3
CC(C)(C)[C@H]1C[C@H]2C[C@H](COc3nn[nH]n3)SCCC[C@@H]2S1: 0.0

**C14H18BrN3O4S (±0.3 kcal/mol)**

CC(C)(C)[C@]1(S[C@H](Br)c2ccccc2O)[C@H]([N+](=O)[O-])N1C(N)=O: 3.4
CC(C)(C)[C@]1(S[C@@H](Br)c2ccccc2O)[C@H]([N+](=O)[O-])N1C(N)=O: 3.1
CC(C)(C)[C@]1(S[C@H](Br)c2ccccc2O)[C@@H]([N+](=O)[O-])N1C(N)=O: 1.0
CC(C)(C)[C@]1(S[C@@H](Br)c2ccccc2O)[C@@H]([N+](=O)[O-])N1C(N)=O: 0.0